**Electron affinities of radicals, calculated (isolated molecules, 298.15 K, machine-learned potential, ±0.02 eV)**

radical: anion, electron affinity (eV)
- [CH2]S(=O)(=O)C(O)C(=O)OCBr: [CH2-]S(=O)(=O)C(O)C(=O)OCBr, 2.952
- CS(=O)(=O)[C](O)C(=O)OCBr: CS(=O)(=O)[C-](O)C(=O)OCBr, 2.815